Geometry and vibrations (calculated, isolated molecules, Å, at the energy minimum)

C=C[C@@H](O/C=C/c1ccccc1)S(C)(=O)=O, C12H14O3S

30
C=C[C@@H](O/C=C/c1ccccc1)S(C)(=O)=O C12H14O3S
C 3.74 -1.85 -0.51
C 3.36 -1.55 0.73
C 2.06 -0.90 1.05
O 1.30 -0.69 -0.10
C 0.31 0.27 -0.02
C -0.43 0.54 -1.09
C -1.52 1.52 -1.11
C -2.17 1.94 0.06
C -3.18 2.88 0.00
C -3.58 3.42 -1.22
C -2.96 3.00 -2.39
C -1.94 2.05 -2.33
S 1.12 -1.92 2.24
C 0.72 -3.36 1.30
O -0.09 -1.22 2.53
O 2.03 -2.27 3.30
H 4.69 -2.32 -0.69
H 3.10 -1.63 -1.36
H 3.99 -1.76 1.58
H 2.21 0.03 1.62
H 0.20 0.75 0.94
H -0.22 0.01 -2.02
H -1.90 1.50 1.01
H -3.68 3.19 0.91
H -4.37 4.15 -1.26
H -3.26 3.40 -3.34
H -1.45 1.73 -3.24
H 0.15 -3.06 0.43
H 0.12 -3.98 1.96
H 1.64 -3.87 1.02

Harmonic vibrations (cm^-1): 18, 27, 41, 61, 90, 101, 160, 170, 184, 193, 220, 237, 306, 311, 330, 355, 408, 410, 433, 498, 516, 525, 574, 606, 628, 676, 705, 715, 760, 833, 856, 859, 869, 923, 939, 963, 965, 974, 987, 1003, 1006, 1017, 1018, 1027, 1050, 1100, 1145, 1154, 1173, 1198, 1202, 1237, 1256, 1311, 1319, 1333, 1344, 1351, 1361, 1372, 1379, 1449, 1453, 1465, 1483, 1534, 1625, 1652, 1691, 1714, 3018, 3066, 3164, 3170, 3173, 3174, 3178, 3184, 3189, 3197, 3198, 3205, 3209, 3261
Zero-point energy: 149.0 kcal/mol
Entropy at 298.15 K (vibrations below 60 cm^-1 counted as 60): 537.8 J/(mol K)
Rotational constants (GHz): 1.071, 0.210, 0.187

N#Cc1ccc2c(F)c[nH]c2c1, C9H5FN2

17
N#Cc1ccc2c(F)c[nH]c2c1 C9H5FN2
N -4.11 -1.01 1.42
C -3.08 -0.74 0.96
C -1.81 -0.40 0.39
C -1.73 -0.13 -1.00
C -0.52 0.20 -1.58
C 0.62 0.25 -0.77
C 1.99 0.54 -0.99
F 2.52 0.85 -2.17
C 2.67 0.45 0.18
N 1.77 0.11 1.17
C 0.52 -0.02 0.62
C -0.70 -0.35 1.21
H -2.63 -0.18 -1.59
H -0.45 0.41 -2.64
H 3.71 0.60 0.40
H 1.99 -0.03 2.13
H -0.78 -0.56 2.27

Harmonic vibrations (cm^-1): 83, 132, 198, 229, 242, 292, 392, 414, 421, 496, 498, 537, 600, 618, 640, 651, 763, 777, 789, 804, 830, 881, 954, 972, 1095, 1098, 1160, 1167, 1267, 1278, 1325, 1368, 1378, 1454, 1497, 1539, 1606, 1633, 1678, 2278, 3204, 3206, 3219, 3284, 3697
Zero-point energy: 75.3 kcal/mol
Entropy at 298.15 K (vibrations below 60 cm^-1 counted as 60): 392.4 J/(mol K)
Rotational constants (GHz): 2.658, 0.579, 0.475

C[S@@](=O)CCCCl, C4H9ClOS

16
C[S@@](=O)CCCCl C4H9ClOS
C 0.28 0.73 -2.48
S 0.53 0.98 -0.72
O -0.21 2.21 -0.35
C -0.50 -0.41 -0.19
C -0.67 -0.37 1.32
C 0.63 -0.56 2.09
Cl 1.38 -2.14 1.75
H 0.68 -0.24 -2.77
H 0.82 1.52 -2.99
H -0.79 0.80 -2.70
H -1.47 -0.29 -0.68
H -0.02 -1.33 -0.52
H -1.38 -1.15 1.62
H -1.09 0.59 1.61
H 0.45 -0.53 3.16
H 1.36 0.19 1.84

Harmonic vibrations (cm^-1): 35, 54, 163, 178, 212, 251, 315, 372, 380, 480, 640, 696, 706, 804, 877, 945, 967, 979, 1018, 1105, 1106, 1158, 1172, 1288, 1300, 1334, 1352, 1395, 1445, 1456, 1476, 1479, 1496, 3043, 3048, 3050, 3093, 3104, 3118, 3149, 3159, 3160
Zero-point energy: 80.9 kcal/mol
Entropy at 298.15 K (vibrations below 60 cm^-1 counted as 60): 392.6 J/(mol K)
Rotational constants (GHz): 3.537, 0.884, 0.808

C=CCOC(=O)NCOC(C)=O, C7H11NO4

23
C=CCOC(=O)NCOC(C)=O C7H11NO4
C -1.87 0.66 3.90
C -2.23 1.19 2.73
C -2.40 0.37 1.49
O -1.43 0.75 0.50
C -0.23 0.14 0.63
O 0.02 -0.74 1.41
N 0.66 0.69 -0.25
C 1.92 0.09 -0.47
O 1.90 -0.94 -1.48
C 1.69 -0.48 -2.73
C 1.69 -1.59 -3.73
O 1.53 0.69 -2.98
H -1.68 -0.40 3.99
H -1.76 1.27 4.78
H -2.39 2.26 2.64
H -3.36 0.57 1.02
H -2.30 -0.69 1.71
H 0.31 1.33 -0.94
H 2.64 0.85 -0.77
H 2.23 -0.42 0.43
H 0.83 -2.23 -3.54
H 1.63 -1.18 -4.73
H 2.58 -2.20 -3.62

Harmonic vibrations (cm^-1): 28, 40, 50, 58, 86, 94, 111, 147, 200, 297, 342, 351, 394, 420, 475, 554, 570, 618, 681, 696, 713, 795, 856, 914, 936, 962, 986, 996, 1015, 1034, 1047, 1075, 1142, 1194, 1210, 1249, 1299, 1314, 1322, 1344, 1395, 1409, 1446, 1462, 1480, 1487, 1488, 1498, 1549, 1697, 1790, 1800, 3068, 3085, 3116, 3143, 3143, 3150, 3170, 3184, 3196, 3245, 3648
Zero-point energy: 116.2 kcal/mol
Entropy at 298.15 K (vibrations below 60 cm^-1 counted as 60): 486.4 J/(mol K)
Rotational constants (GHz): 2.675, 0.374, 0.364